Proton affinity by substituent (computed, gas phase, 298.15 K, machine-learned potential, ±0.03 eV)

| substituent | molecule | product | proton affinity (eV) |
| --- | --- | --- | --- |
| phenoxy | CC(=O)COC(=O)OCOc1ccccc1 | CC(=O)COC(=[OH+])OCOc1ccccc1 | 8.801 |
| 2-thienyl | CC(=O)COC(=O)OCc1cccs1 | CC(=O)COC(=[OH+])OCc1cccs1 | 8.959 |
| H | COC(=O)OCC(C)=O | COC(=[OH+])OCC(C)=O | 8.834 |
| 4-methylphenyl | CC(=O)COC(=O)OCc1ccc(C)cc1 | CC(=O)COC(=[OH+])OCc1ccc(C)cc1 | 9.006 |
| ethyl | CCCOC(=O)OCC(C)=O | CCCOC(=[OH+])OCC(C)=O | 8.933 |
| trimethylsilyl | CC(=O)COC(=O)OC[Si](C)(C)C | CC(=O)COC(=[OH+])OC[Si](C)(C)C | 9.017 |
| methyl | CCOC(=O)OCC(C)=O | CCOC(=[OH+])OCC(C)=O | 8.920 |